Interaction energies of S[C@@H]1CSCS1 and O=c1cc[nH]c(=O)[nH]1, S···H (calculated, gas phase, molecules kept rigid in the shapes that they have in contact, zero with the same shapes far apart, ±0.1 kcal/mol)

| distance (Å) | interaction energy (kcal/mol) |
| --- | --- |
| 1.98 | -5.0 |
| 2.18 | -8.8 |
| 2.38 | -9.7 |
| 2.58 | -9.2 |
| 2.78 | -8.2 |
| 3.08 | -6.4 |
| 3.38 | -4.9 |
| 3.88 | -3.1 |
| 4.38 | -2.0 |
| 5.38 | -0.9 |
| 6.38 | -0.4 |
| 8.38 | -0.2 |